# Conformers of C#CCCC(=O)[C@@H](O)c1ccc(C#N)cc1 (computed, isolated molecules, atoms numbered as in the SMILES, hydrogens last, ±0.4 kJ/mol)

conformer  shape                                                                                                                    energy above the lowest (kJ/mol)
1          C2-C3-C4-C5 -70°; C3-C4-C5-O6 -44°; C4-C5-C7-O8 170°; C5-C7-O8-H23 4°; C5-C7-C9-C10 97°; hydrogen bond O8-H···O6 1.97 Å  0.00
2          C2-C3-C4-C5 -180°; C3-C4-C5-O6 3°; C4-C5-C7-O8 179°; C5-C7-O8-H23 -3°; C5-C7-C9-C10 96°; hydrogen bond O8-H···O6 1.96 Å  0.58
3          C2-C3-C4-C5 68°; C3-C4-C5-O6 37°; C4-C5-C7-O8 -178°; C5-C7-O8-H23 -6°; C5-C7-C9-C10 99°; hydrogen bond O8-H···O6 1.97 Å  1.34
4          C2-C3-C4-C5 65°; C3-C4-C5-O6 68°; C4-C5-C7-O8 178°; C5-C7-O8-H23 -5°; C5-C7-C9-C10 -80°; hydrogen bond O8-H···O6 1.97 Å  1.59
5          C2-C3-C4-C5 68°; C3-C4-C5-O6 76°; C4-C5-C7-O8 178°; C5-C7-O8-H23 -4°; C5-C7-C9-C10 96°; hydrogen bond O8-H···O6 1.96 Å   1.91